## Isomers (computed, isolated molecules, 298.15 K)

### C3H4BrNOS (±0.7 kJ/mol)

| isomer | ΔH relative to the lowest isomer listed (kJ/mol) |
| --- | --- |
| O=C1N[C@@H](Br)[C@@H]1S | 0 |
| O=C1N[C@@H](Br)[C@H]1S | 3 |

### C7H15NO2 (±1.9 kJ/mol)

| isomer | ΔH relative to the lowest isomer listed (kJ/mol) |
| --- | --- |
| CC(=O)OC(C)(C)CCN | 0 |
| CC[C@@H](CN(C)C)C(=O)O | 21 |
| CC(=O)C[C@@H](N)CCCO | 41 |
| CCC/C(=N\CCO)OC | 105 |
| CC/N=C(\CCOC)OC | 153 |
| CCCCCCC[N+](=O)[O-] | 280 |